Geometry (computed, isolated molecules, Å, at the energy minimum)

29
C13H14O2
H -1.140 1.340 0.424
C -1.355 0.303 0.693
O 3.112 0.847 0.523
C 0.992 -0.297 -0.281
C -3.031 -0.410 -2.648
H -4.194 -3.046 -0.873
H -1.750 1.126 -1.870
C 3.778 1.442 1.555
H 0.657 0.341 -1.098
C 1.853 0.364 0.749
H -0.221 -1.474 1.162
H 5.625 2.419 1.906
H 5.062 2.489 0.214
H 5.727 0.992 0.849
C -2.903 -1.516 -0.107
C -3.655 -2.136 -1.097
H -3.081 0.029 -3.634
C -3.720 -1.585 -2.373
H -2.862 -1.947 0.886
H -4.307 -2.064 -3.143
C 5.141 1.872 1.106
C -0.036 -0.432 0.895
C 0.995 0.261 1.772
H 1.012 0.551 2.808
C -2.279 0.206 -1.653
O 3.315 1.579 2.651
C -2.204 -0.337 -0.371
H -1.899 0.322 1.640
H 1.368 -1.237 -0.682
SMILES: CC(=O)OC1=C[C@@H](Cc2ccccc2)C1